Relaxed molecules, calculated positions (Å). Atoms in the order of the SMILES, hydrogens last

CP(C)CC(=O)/C=C/c1ccc(F)cc1

C7=C8 E: C5 and C9 on opposite sides

atom x y z
C1 0.128 -0.628 -2.965
P2 -0.552 0.931 -3.667
C3 0.984 1.928 -3.716
C4 -1.401 1.686 -2.188
C5 -0.553 1.735 -0.952
O6 0.216 2.659 -0.750
C7 -0.659 0.587 -0.017
C8 0.077 0.560 1.105
C9 0.093 -0.486 2.123
C10 0.843 -0.279 3.285
C11 0.896 -1.233 4.293
C12 0.190 -2.407 4.118
F13 0.234 -3.342 5.079
C14 -0.562 -2.658 2.981
C15 -0.605 -1.693 1.988
H16 0.711 -1.112 -3.748
H17 0.770 -0.470 -2.098
H18 -0.684 -1.303 -2.694
H19 1.510 1.946 -2.762
H20 0.746 2.951 -4.000
H21 1.635 1.506 -4.483
H22 -2.320 1.122 -2.023
H23 -1.658 2.703 -2.483
H24 -1.349 -0.206 -0.272
H25 0.725 1.412 1.276
H26 1.391 0.647 3.399
H27 1.471 -1.081 5.193
H28 -1.093 -3.594 2.887
H29 -1.185 -1.887 1.096

N#C[C@@](O)(CB(O)O)[N+](=O)[O-]

atom x y z
N1 -3.446 0.894 0.004
C2 -2.292 0.856 0.029
C3 -0.832 0.684 0.108
O4 -0.351 1.462 1.131
C5 -0.437 -0.785 0.176
B6 1.133 -0.985 0.293
O7 1.763 -0.260 1.270
O8 1.861 -1.894 -0.399
N9 -0.239 1.245 -1.222
O10 0.918 0.913 -1.443
O11 -0.918 1.982 -1.901
H12 0.522 1.118 1.381
H13 -0.862 -1.301 -0.685
H14 -0.919 -1.192 1.067
H15 2.713 -0.396 1.286
H16 1.386 -2.342 -1.097